## Conformers of N#Cc1nnc(OCCO)nc1/C(=C/CCc1cc[nH]c1)C(N)=O (computed, isolated molecules, atoms numbered as in the SMILES, hydrogens last, ±0.004 eV)

| conformer | shape | relative energy (eV) |
| --- | --- | --- |
| 1 | N5-C6-O7-C8 -1°; C6-O7-C8-C9 -89°; O7-C8-C9-O10 59°; C8-C9-O10-H29 44°; N11-C12-C13-C14 135°; hydrogen bond N23-H···N11 2.05 Å | 0.000 |
| 2 | N5-C6-O7-C8 2°; C6-O7-C8-C9 180°; O7-C8-C9-O10 -63°; C8-C9-O10-H29 60°; N11-C12-C13-C14 -60° | 0.053 |
| 3 | N5-C6-O7-C8 173°; C6-O7-C8-C9 -87°; O7-C8-C9-O10 64°; C8-C9-O10-H29 68°; N11-C12-C13-C14 -45° | 0.060 |
| 4 | N5-C6-O7-C8 0°; C6-O7-C8-C9 -178°; O7-C8-C9-O10 66°; C8-C9-O10-H29 69°; N11-C12-C13-C14 -136°; hydrogen bond N23-H···N11 2.05 Å | 0.071 |
| 5 | N5-C6-O7-C8 -178°; C6-O7-C8-C9 177°; O7-C8-C9-O10 -64°; C8-C9-O10-H29 63°; N11-C12-C13-C14 -38° | 0.140 |